**Conformers of ONC[C@@]1(C[C@H](c2ncon2)[C@@H](O)F)CNCCOC1 (calculated, isolated molecules, atoms numbered as in the SMILES, hydrogens last, from a machine-learned potential, ±0.4 kJ/mol)**

conformer: shape | relative energy (kJ/mol)
- 1: H21-O1-N2-C3 -125°; O1-N2-C3-C4 -56°; N2-C3-C4-C5 82°; C3-C4-C5-C6 -173°; C4-C5-C6-C7 -93°; hydrogen bond O13-H···N8 2.03 Å | 0.0
- 2: H21-O1-N2-C3 -134°; O1-N2-C3-C4 73°; N2-C3-C4-C5 36°; C3-C4-C5-C6 72°; C4-C5-C6-C7 71° | 3.8
- 3: H21-O1-N2-C3 -123°; O1-N2-C3-C4 -80°; N2-C3-C4-C5 150°; C3-C4-C5-C6 -83°; C4-C5-C6-C7 -174°; hydrogen bond N2-H···O19 2.24 Å; hydrogen bond O13-H···N11 2.04 Å | 7.7
- 4: H21-O1-N2-C3 -127°; O1-N2-C3-C4 -64°; N2-C3-C4-C5 -49°; C3-C4-C5-C6 -61°; C4-C5-C6-C7 -82°; hydrogen bond O13-H···N11 2.02 Å | 7.7
- 5: H21-O1-N2-C3 -127°; O1-N2-C3-C4 -174°; N2-C3-C4-C5 59°; C3-C4-C5-C6 45°; C4-C5-C6-C7 -166°; hydrogen bond O13-H···N8 2.00 Å; hydrogen bond N16-H···O13 2.19 Å | 8.1